# Computed enthalpies of homolysis (gas phase, 298.15 K, from a machine-learned potential, ±0.5 kcal/mol)

## CN1CC1S(C)(=O)=O

bond,radicals formed,enthalpy of homolysis (kcal/mol)
C-N,[CH3] + CS(=O)(=O)C1C[N]1,77.6
C-S,CN1[CH]C1 + C[S](=O)=O,75.1
C-S,CN1CC1[S](=O)=O + [CH3],72.9
C-H,[CH2]N1CC1S(C)(=O)=O + [H],97.5
C-H,CN1[CH]C1S(C)(=O)=O + [H],105.5
C-H,CN1C[C]1S(C)(=O)=O + [H],101.6
C-H,[CH2]S(=O)(=O)C1CN1C + [H],104.1

## CN1CC1c1ccncc1

bond,radicals formed,enthalpy of homolysis (kcal/mol)
C-N,[CH3] + c1cc(C2C[N]2)ccn1,79.6
C-C,CN1[CH]C1 + [c]1ccncc1,110.1
C-H,[CH2]N1CC1c1ccncc1 + [H],96.4
C-H,CN1[CH]C1c1ccncc1 + [H],104.9
C-H,CN1C[C]1c1ccncc1 + [H],97.0
C-H,CN1CC1c1[c]cncc1 + [H],113.2
C-H,CN1CC1c1c[c]ncc1 + [H],107.2

## COC(=O)C1CN1CCO

bond,radicals formed,enthalpy of homolysis (kcal/mol)
C-O,[CH3] + [O]C(=O)C1CN1CCO,88.2
C-O,C[O] + O=[C]C1CN1CCO,100.7
C-C,CO[C]=O + OCCN1[CH]C1,98.4
C-N,COC(=O)C1C[N]1 + [CH2]CO,81.5
C-C,[CH2]N1CC1C(=O)OC + [CH2]O,85.5
C-O,[CH2]CN1CC1C(=O)OC + [OH],96.4
C-H,[CH2]OC(=O)C1CN1CCO + [H],99.6
C-H,COC(=O)[C]1CN1CCO + [H],99.3
C-H,COC(=O)C1[CH]N1CCO + [H],105.0
C-H,COC(=O)C1CN1[CH]CO + [H],97.1
C-H,COC(=O)C1CN1C[CH]O + [H],95.0
O-H,COC(=O)C1CN1CC[O] + [H],108.7

## COC(=O)C1CN1c1ccc(C)cc1

bond,radicals formed,enthalpy of homolysis (kcal/mol)
C-O,[CH3] + Cc1ccc(N2CC2C([O])=O)cc1,86.1
C-O,C[O] + Cc1ccc(N2CC2[C]=O)cc1,100.4
C-C,CO[C]=O + Cc1ccc(N2[CH]C2)cc1,97.8
C-N,COC(=O)C1C[N]1 + Cc1cc[c]cc1,94.6
C-C,COC(=O)C1CN1c1cc[c]cc1 + [CH3],103.7
C-H,[CH2]OC(=O)C1CN1c1ccc(C)cc1 + [H],99.4
C-H,COC(=O)[C]1CN1c1ccc(C)cc1 + [H],101.4
C-H,COC(=O)C1[CH]N1c1ccc(C)cc1 + [H],104.3
C-H,COC(=O)C1CN1c1[c]cc(C)cc1 + [H],113.6
C-H,COC(=O)C1CN1c1c[c]c(C)cc1 + [H],112.5
C-H,[CH2]c1ccc(N2CC2C(=O)OC)cc1 + [H],88.9

## COC(=O)C1CN1c1ccc(Cl)cc1

bond,radicals formed,enthalpy of homolysis (kcal/mol)
C-O,[CH3] + [O]C(=O)C1CN1c1ccc(Cl)cc1,88.4
C-O,C[O] + O=[C]C1CN1c1ccc(Cl)cc1,100.6
C-C,CO[C]=O + Clc1ccc(N2[CH]C2)cc1,97.8
C-N,COC(=O)C1C[N]1 + Clc1cc[c]cc1,94.9
C-Cl,COC(=O)C1CN1c1cc[c]cc1 + [Cl],97.4
C-H,[CH2]OC(=O)C1CN1c1ccc(Cl)cc1 + [H],99.6
C-H,COC(=O)[C]1CN1c1ccc(Cl)cc1 + [H],100.6
C-H,COC(=O)C1[CH]N1c1ccc(Cl)cc1 + [H],104.5
C-H,COC(=O)C1CN1c1[c]cc(Cl)cc1 + [H],114.0
C-H,COC(=O)C1CN1c1c[c]c(Cl)cc1 + [H],114.4

## COC(=O)N1CC1

bond,radicals formed,enthalpy of homolysis (kcal/mol)
C-O,[CH3] + [O]C(=O)N1CC1,84.0
C-O,C[O] + O=[C]N1CC1,97.6
C-N,CO[C]=O + C1C[N]1,86.1
C-H,[CH2]OC(=O)N1CC1 + [H],96.8
C-H,COC(=O)N1[CH]C1 + [H],103.1